Computed reaction enthalpies from bond strengths (isolated molecules, 298.15 K, bond dissociation enthalpies in kcal/mol, from a machine-learned potential, ±0.5 kcal/mol):

COC(=O)CNC(=O)C(N)c1ccccc1 + F (hydrogen fluoride) → NC(F)c1ccccc1 + COC(=O)CNC=O; broken C-C in COC(=O)CNC(=O)C(N)c1ccccc1 70.9, F-H in F (hydrogen fluoride) 136.3; formed C-F in NC(F)c1ccccc1 102.5, C-H in COC(=O)CNC=O 94.9; ΔH 207.2 - 197.4 = 9.8 kcal/mol

COC(N)C(=O)NCBr + Cl (hydrogen chloride) → COC(Cl)C(=O)NCBr + N (ammonia); broken C-N in COC(N)C(=O)NCBr 79.9, Cl-H in Cl (hydrogen chloride) 103.0; formed C-Cl in COC(Cl)C(=O)NCBr 73.0, N-H in N (ammonia) 107.2; ΔH 182.9 - 180.2 = 2.7 kcal/mol

COC(N)C(=O)NCC(C)(C)C + C (methane) → CC(C)(C)C (neopentane) + CNC(=O)C(N)OC; broken C-C in COC(N)C(=O)NCC(C)(C)C 81.3, C-H in C (methane) 104.7; formed C-C in CC(C)(C)C (neopentane) 87.6, C-H in CNC(=O)C(N)OC 93.3; ΔH 186.0 - 180.9 = 5.1 kcal/mol

COC(N)C(=O)NCC1CC1 + Cl (hydrogen chloride) → ClCC1CC1 (chloromethylcyclopropane) + COC(N)C(N)=O; broken C-N in COC(N)C(=O)NCC1CC1 96.5, Cl-H in Cl (hydrogen chloride) 103.0; formed C-Cl in ClCC1CC1 (chloromethylcyclopropane) 82.3, N-H in COC(N)C(N)=O 114.8; ΔH 199.5 - 197.1 = 2.4 kcal/mol

COC(N)C(=O)NCCl + F (hydrogen fluoride) → COC(N)C(=O)NCF + Cl (hydrogen chloride); broken C-Cl in COC(N)C(=O)NCCl 77.7, F-H in F (hydrogen fluoride) 136.3; formed C-F in COC(N)C(=O)NCF 108.6, Cl-H in Cl (hydrogen chloride) 103.0; ΔH 214.0 - 211.6 = 2.4 kcal/mol